Calculated electron affinities of radicals (isolated molecules, 298.15 K, from a machine-learned potential, ±0.5 kcal/mol)

{"radical": "CC(=O)CNS(=O)(=O)[CH]O", "anion": "CC(=O)CNS(=O)(=O)[CH-]O", "electron_affinity_kcal_per_mol": 39.0}
{"radical": "CC(=O)[CH]NS(C)(=O)=O", "anion": "CC(=O)[CH-]NS(C)(=O)=O", "electron_affinity_kcal_per_mol": 52.2}
{"radical": "[CH2]S(=O)(=O)NCC(C)=O", "anion": "[CH2-]S(=O)(=O)NCC(C)=O", "electron_affinity_kcal_per_mol": 55.3}
{"radical": "CC(=O)[CH]NS(=O)(=O)CS(C)(=O)=O", "anion": "CC(=O)[CH-]NS(=O)(=O)CS(C)(=O)=O", "electron_affinity_kcal_per_mol": 59.2}
{"radical": "[CH2]C(=O)CNS(C)(=O)=O", "anion": "[CH2-]C(=O)CNS(C)(=O)=O", "electron_affinity_kcal_per_mol": 63.3}
{"radical": "CC(=O)[CH]NS(=O)(=O)CO", "anion": "CC(=O)[CH-]NS(=O)(=O)CO", "electron_affinity_kcal_per_mol": 65.5}
{"radical": "[CH2]C(=O)CNS(=O)(=O)CS(C)(=O)=O", "anion": "[CH2-]C(=O)CNS(=O)(=O)CS(C)(=O)=O", "electron_affinity_kcal_per_mol": 68.7}
{"radical": "[CH2]S(=O)(=O)CS(=O)(=O)NCC(C)=O", "anion": "[CH2-]S(=O)(=O)CS(=O)(=O)NCC(C)=O", "electron_affinity_kcal_per_mol": 69.8}
{"radical": "[CH2]C(=O)CNS(=O)(=O)CO", "anion": "[CH2-]C(=O)CNS(=O)(=O)CO", "electron_affinity_kcal_per_mol": 72.8}
{"radical": "CC(=O)C[N]S(C)(=O)=O", "anion": "CC(=O)C[N-]S(C)(=O)=O", "electron_affinity_kcal_per_mol": 77.9}
{"radical": "CC(=O)CNS(=O)(=O)[CH]S(C)(=O)=O", "anion": "CC(=O)CNS(=O)(=O)[CH-]S(C)(=O)=O", "electron_affinity_kcal_per_mol": 79.7}
{"radical": "CC(=O)C[N]S(=O)(=O)CO", "anion": "CC(=O)C[N-]S(=O)(=O)CO", "electron_affinity_kcal_per_mol": 81.9}
{"radical": "CC(=O)C[N]S(=O)(=O)CS(C)(=O)=O", "anion": "CC(=O)C[N-]S(=O)(=O)CS(C)(=O)=O", "electron_affinity_kcal_per_mol": 93.4}